**C60(Cl)2 isomers (errors not measured), calculated**

| place of the second group, from the first | energy above the best (eV) |
| --- | --- |
| 6 bonds and 6.5 Å away | 1.27 |
| 5 bonds and 5.5 Å away | 1.25 |
| the neighbouring atom on a bond between two hexagons | 0.00 |
| 8 bonds and 7.4 Å away | 1.01 |
| 7 bonds and 6.9 Å away | 1.08 |
| 3 bonds and 3.8 Å away | 0.83 |